Computed positions (bohr), molecules relaxed and distorted. Atoms in the order of the SMILES, hydrogens last

# C#CCC(=C)CO/C=C/c1ccc(C#N)cc1

Relaxed:
| atom | x (bohr) | y (bohr) | z (bohr) |
| --- | --- | --- | --- |
| C1 | -1.130 | -6.139 | -2.927 |
| C2 | -2.857 | -5.869 | -1.468 |
| C3 | -4.909 | -5.473 | 0.351 |
| C4 | -4.410 | -3.224 | 2.035 |
| C5 | -5.854 | -1.168 | 1.989 |
| C6 | -2.173 | -3.512 | 3.767 |
| O7 | -1.416 | -1.238 | 4.961 |
| C8 | -0.019 | 0.384 | 3.564 |
| C9 | 0.603 | 0.161 | 1.121 |
| C10 | 2.131 | 2.019 | -0.243 |
| C11 | 2.016 | 2.053 | -2.886 |
| C12 | 3.381 | 3.795 | -4.285 |
| C13 | 4.911 | 5.551 | -3.052 |
| C14 | 6.330 | 7.363 | -4.482 |
| N15 | 7.473 | 8.828 | -5.637 |
| C16 | 5.073 | 5.526 | -0.416 |
| C17 | 3.709 | 3.771 | 0.961 |
| H18 | 0.378 | -6.407 | -4.224 |
| H19 | -6.682 | -5.200 | -0.658 |
| H20 | -5.115 | -7.185 | 1.493 |
| H21 | -5.453 | 0.425 | 3.199 |
| H22 | -7.454 | -1.038 | 0.725 |
| H23 | -2.659 | -4.799 | 5.303 |
| H24 | -0.580 | -4.332 | 2.738 |
| H25 | 0.548 | 1.983 | 4.702 |
| H26 | -0.120 | -1.393 | 0.007 |
| H27 | 0.819 | 0.701 | -3.842 |
| H28 | 3.265 | 3.808 | -6.323 |
| H29 | 6.284 | 6.869 | 0.530 |
| H30 | 3.906 | 3.742 | 2.994 |

0.0143 hartree higher:
| atom | x (bohr) | y (bohr) | z (bohr) |
| --- | --- | --- | --- |
| C1 | -1.130 | -6.139 | -2.927 |
| C2 | -2.857 | -5.869 | -1.468 |
| C3 | -4.909 | -5.473 | 0.351 |
| C4 | -4.410 | -3.224 | 2.035 |
| C5 | -5.854 | -1.168 | 1.989 |
| C6 | -2.173 | -3.512 | 3.767 |
| O7 | -1.416 | -1.238 | 4.961 |
| C8 | -0.019 | 0.384 | 3.564 |
| C9 | 0.603 | 0.161 | 1.121 |
| C10 | 2.131 | 2.019 | -0.243 |
| C11 | 2.016 | 2.053 | -2.886 |
| C12 | 3.381 | 3.795 | -4.285 |
| C13 | 4.911 | 5.551 | -3.052 |
| C14 | 6.330 | 7.363 | -4.482 |
| N15 | 7.473 | 8.828 | -5.637 |
| C16 | 4.950 | 5.391 | -0.511 |
| C17 | 3.709 | 3.771 | 0.961 |
| H18 | 0.378 | -6.407 | -4.224 |
| H19 | -6.682 | -5.200 | -0.658 |
| H20 | -5.115 | -7.185 | 1.493 |
| H21 | -5.453 | 0.425 | 3.199 |
| H22 | -7.454 | -1.038 | 0.725 |
| H23 | -2.659 | -4.799 | 5.303 |
| H24 | -0.580 | -4.332 | 2.738 |
| H25 | 0.548 | 1.983 | 4.702 |
| H26 | -0.120 | -1.393 | 0.007 |
| H27 | 0.819 | 0.701 | -3.842 |
| H28 | 3.265 | 3.808 | -6.323 |
| H29 | 6.284 | 6.869 | 0.530 |
| H30 | 3.906 | 3.742 | 2.994 |

# C=C[C@H](OC/C=C\OC(C)=O)C(=O)OC

Relaxed:
| atom | x (bohr) | y (bohr) | z (bohr) |
| --- | --- | --- | --- |
| C1 | -1.535 | -2.599 | 6.907 |
| C2 | -1.884 | -2.452 | 4.424 |
| C3 | -0.320 | -0.833 | 2.694 |
| O4 | 1.528 | 0.464 | 4.073 |
| C5 | 3.653 | 1.164 | 2.573 |
| C6 | 3.050 | 3.165 | 0.664 |
| C7 | 2.642 | 2.732 | -1.777 |
| O8 | 2.832 | 0.307 | -2.735 |
| C9 | 1.499 | -0.183 | -4.884 |
| C10 | 1.748 | -2.908 | -5.586 |
| O11 | 0.282 | 1.380 | -5.984 |
| C12 | -2.111 | 0.976 | 1.318 |
| O13 | -2.798 | 2.992 | 2.089 |
| O14 | -2.894 | -0.071 | -0.863 |
| C15 | -4.658 | 1.450 | -2.256 |
| H16 | -0.057 | -1.533 | 7.822 |
| H17 | -2.735 | -3.786 | 8.053 |
| H18 | -3.380 | -3.506 | 3.504 |
| H19 | 0.561 | -2.032 | 1.252 |
| H20 | 5.042 | 1.861 | 3.917 |
| H21 | 4.419 | -0.512 | 1.639 |
| H22 | 2.830 | 5.089 | 1.311 |
| H23 | 2.125 | 4.157 | -3.138 |
| H24 | 0.725 | -4.034 | -4.199 |
| H25 | 3.720 | -3.484 | -5.540 |
| H26 | 0.946 | -3.209 | -7.447 |
| H27 | -5.093 | 0.380 | -3.947 |
| H28 | -3.794 | 3.245 | -2.751 |
| H29 | -6.345 | 1.779 | -1.133 |

0.0777 hartree higher:
| atom | x (bohr) | y (bohr) | z (bohr) |
| --- | --- | --- | --- |
| C1 | -1.501 | -2.520 | 6.998 |
| C2 | -1.780 | -2.521 | 4.473 |
| C3 | -0.266 | -1.016 | 2.651 |
| O4 | 1.539 | 0.510 | 4.119 |
| C5 | 3.643 | 1.215 | 2.574 |
| C6 | 3.096 | 3.198 | 0.733 |
| C7 | 2.567 | 2.633 | -1.828 |
| O8 | 2.743 | 0.270 | -2.703 |
| C9 | 1.439 | -0.190 | -4.811 |
| C10 | 1.810 | -2.970 | -5.615 |
| O11 | 0.277 | 1.224 | -6.081 |
| C12 | -2.199 | 0.921 | 1.318 |
| O13 | -2.855 | 2.987 | 1.888 |
| O14 | -2.930 | 0.025 | -0.807 |
| C15 | -4.689 | 1.376 | -2.162 |
| H16 | -0.130 | -1.667 | 7.863 |
| H17 | -2.695 | -3.748 | 8.093 |
| H18 | -3.327 | -3.512 | 3.490 |
| H19 | 0.579 | -1.886 | 1.351 |
| H20 | 5.100 | 1.823 | 3.919 |
| H21 | 4.433 | -0.503 | 1.573 |
| H22 | 2.877 | 4.967 | 1.311 |
| H23 | 2.219 | 4.167 | -3.173 |
| H24 | 0.752 | -4.047 | -4.079 |
| H25 | 3.712 | -3.499 | -5.493 |
| H26 | 1.028 | -3.124 | -7.419 |
| H27 | -5.186 | 0.401 | -3.930 |
| H28 | -3.872 | 3.151 | -2.852 |
| H29 | -6.392 | 1.720 | -1.154 |

# CON(CO)C(=O)O

Relaxed:
| atom | x (bohr) | y (bohr) | z (bohr) |
| --- | --- | --- | --- |
| C1 | 0.178 | -0.177 | -3.953 |
| O2 | -0.604 | 1.057 | -1.687 |
| N3 | 0.486 | -0.217 | 0.398 |
| C4 | -1.273 | -1.930 | 1.634 |
| O5 | -3.109 | -0.725 | 3.100 |
| C6 | 1.736 | 1.445 | 2.034 |
| O7 | 2.191 | 0.864 | 4.183 |
| O8 | 2.422 | 3.632 | 1.000 |
| H9 | -0.697 | 0.878 | -5.481 |
| H10 | 2.229 | -0.139 | -4.126 |
| H11 | -0.488 | -2.123 | -3.983 |
| H12 | -2.247 | -2.958 | 0.151 |
| H13 | -0.124 | -3.216 | 2.753 |
| H14 | -2.282 | -0.127 | 4.602 |
| H15 | 1.588 | 3.733 | -0.624 |

0.0251 hartree higher:
| atom | x (bohr) | y (bohr) | z (bohr) |
| --- | --- | --- | --- |
| C1 | 0.223 | -0.175 | -3.962 |
| O2 | -0.529 | 1.127 | -1.623 |
| N3 | 0.413 | -0.218 | 0.437 |
| C4 | -1.266 | -1.944 | 1.674 |
| O5 | -3.209 | -0.776 | 3.105 |
| C6 | 1.801 | 1.545 | 2.057 |
| O7 | 2.247 | 0.779 | 4.330 |
| O8 | 2.390 | 3.651 | 1.026 |
| H9 | -0.684 | 0.727 | -5.500 |
| H10 | 2.233 | -0.154 | -4.096 |
| H11 | -0.574 | -2.198 | -3.999 |
| H12 | -2.167 | -2.880 | 0.135 |
| H13 | -0.084 | -3.200 | 2.737 |
| H14 | -2.239 | -0.158 | 4.555 |
| H15 | 1.613 | 3.835 | -0.577 |

# COC(=O)Cc1cccc(CC#N)c1

0.0916 hartree higher:
| atom | x (bohr) | y (bohr) | z (bohr) |
| --- | --- | --- | --- |
| C1 | -6.715 | -3.972 | -0.194 |
| O2 | -4.079 | -4.395 | 0.258 |
| C3 | -2.554 | -3.556 | -1.581 |
| O4 | -3.525 | -2.272 | -4.067 |
| C5 | 0.194 | -3.916 | -0.912 |
| C6 | 1.240 | -1.515 | 0.229 |
| C7 | 2.034 | -1.448 | 2.738 |
| C8 | 2.967 | 0.778 | 3.767 |
| C9 | 3.105 | 2.962 | 2.312 |
| C10 | 2.306 | 2.916 | -0.193 |
| C11 | 2.410 | 5.223 | -1.884 |
| C12 | 3.268 | 7.509 | -0.593 |
| N13 | 3.950 | 9.299 | 0.453 |
| C14 | 1.380 | 0.676 | -1.219 |
| H15 | -7.304 | -4.923 | -1.915 |
| H16 | -7.087 | -1.960 | -0.374 |
| H17 | -7.682 | -4.745 | 1.436 |
| H18 | 1.195 | -4.371 | -2.650 |
| H19 | 0.389 | -5.472 | 0.415 |
| H20 | 1.917 | -3.138 | 3.882 |
| H21 | 3.584 | 0.821 | 5.714 |
| H22 | 3.824 | 4.692 | 3.125 |
| H23 | 3.676 | 4.878 | -3.473 |
| H24 | 0.545 | 5.598 | -2.677 |
| H25 | 0.731 | 0.631 | -3.162 |

Relaxed:
| atom | x (bohr) | y (bohr) | z (bohr) |
| --- | --- | --- | --- |
| C1 | -6.715 | -3.972 | -0.194 |
| O2 | -4.079 | -4.395 | 0.258 |
| C3 | -2.554 | -3.556 | -1.581 |
| O4 | -3.301 | -2.569 | -3.493 |
| C5 | 0.194 | -3.916 | -0.912 |
| C6 | 1.240 | -1.515 | 0.229 |
| C7 | 2.034 | -1.448 | 2.738 |
| C8 | 2.967 | 0.778 | 3.767 |
| C9 | 3.105 | 2.962 | 2.312 |
| C10 | 2.306 | 2.916 | -0.193 |
| C11 | 2.410 | 5.223 | -1.884 |
| C12 | 3.268 | 7.509 | -0.593 |
| N13 | 3.950 | 9.299 | 0.453 |
| C14 | 1.380 | 0.676 | -1.219 |
| H15 | -7.304 | -4.923 | -1.915 |
| H16 | -7.087 | -1.960 | -0.374 |
| H17 | -7.682 | -4.745 | 1.436 |
| H18 | 1.195 | -4.371 | -2.650 |
| H19 | 0.389 | -5.472 | 0.415 |
| H20 | 1.917 | -3.138 | 3.882 |
| H21 | 3.584 | 0.821 | 5.714 |
| H22 | 3.824 | 4.692 | 3.125 |
| H23 | 3.676 | 4.878 | -3.473 |
| H24 | 0.545 | 5.598 | -2.677 |
| H25 | 0.731 | 0.631 | -3.162 |

# C[Si](C)(C)C1=C[C@H](c2cccs2)C1

Relaxed:
| atom | x (bohr) | y (bohr) | z (bohr) |
| --- | --- | --- | --- |
| C1 | -4.792 | -3.423 | 2.649 |
| Si2 | -4.157 | -1.430 | -0.190 |
| C3 | -5.550 | 1.786 | 0.219 |
| C4 | -5.496 | -2.940 | -3.088 |
| C5 | -0.679 | -1.105 | -0.559 |
| C6 | 1.319 | -1.926 | 0.792 |
| C7 | 3.318 | -0.722 | -0.865 |
| C8 | 4.970 | 1.233 | 0.311 |
| C9 | 7.431 | 1.798 | -0.241 |
| C10 | 8.390 | 3.860 | 1.196 |
| C11 | 6.633 | 4.823 | 2.818 |
| S12 | 3.820 | 3.229 | 2.616 |
| C13 | 1.016 | 0.256 | -2.466 |
| H14 | -3.927 | -5.283 | 2.459 |
| H15 | -6.818 | -3.692 | 2.921 |
| H16 | -4.038 | -2.542 | 4.355 |
| H17 | -4.788 | 2.712 | 1.894 |
| H18 | -5.135 | 2.985 | -1.407 |
| H19 | -7.600 | 1.688 | 0.422 |
| H20 | -4.771 | -4.853 | -3.332 |
| H21 | -7.554 | -3.048 | -2.980 |
| H22 | -5.013 | -1.861 | -4.778 |
| H23 | 1.483 | -3.038 | 2.504 |
| H24 | 4.507 | -2.058 | -1.892 |
| H25 | 8.512 | 0.765 | -1.630 |
| H26 | 10.291 | 4.580 | 1.038 |
| H27 | 6.846 | 6.363 | 4.131 |
| H28 | 0.844 | 2.307 | -2.494 |
| H29 | 0.943 | -0.465 | -4.396 |

0.4352 hartree higher:
| atom | x (bohr) | y (bohr) | z (bohr) |
| --- | --- | --- | --- |
| C1 | -4.606 | -3.347 | 2.608 |
| Si2 | -4.238 | -1.472 | -0.289 |
| C3 | -5.197 | 1.823 | 0.318 |
| C4 | -5.497 | -2.649 | -3.433 |
| C5 | -0.805 | -1.209 | -0.636 |
| C6 | 1.504 | -1.838 | 0.965 |
| C7 | 3.247 | -0.804 | -0.682 |
| C8 | 4.931 | 0.974 | 0.475 |
| C9 | 7.309 | 1.975 | -0.438 |
| C10 | 8.392 | 3.785 | 1.308 |
| C11 | 6.756 | 4.869 | 2.847 |
| S12 | 3.612 | 3.123 | 2.908 |
| C13 | 1.085 | 0.378 | -2.459 |
| H14 | -3.681 | -4.910 | 2.323 |
| H15 | -6.428 | -3.180 | 3.037 |
| H16 | -4.346 | -2.965 | 3.996 |
| H17 | -5.149 | 2.587 | 1.770 |
| H18 | -4.887 | 2.995 | -1.544 |
| H19 | -7.786 | 1.478 | 0.637 |
| H20 | -5.080 | -5.019 | -3.507 |
| H21 | -7.799 | -3.030 | -2.684 |
| H22 | -4.959 | -1.676 | -4.855 |
| H23 | 1.463 | -3.122 | 2.307 |
| H24 | 4.548 | -2.170 | -2.158 |
| H25 | 8.283 | 0.705 | -1.805 |
| H26 | 10.184 | 4.328 | 1.078 |
| H27 | 6.925 | 6.414 | 4.298 |
| H28 | 0.764 | 2.497 | -2.429 |
| H29 | 0.934 | -0.439 | -4.392 |

# C#CC/C=C\N(C)CCC

Relaxed:
| atom | x (bohr) | y (bohr) | z (bohr) |
| --- | --- | --- | --- |
| C1 | 2.534 | -1.381 | -6.282 |
| C2 | 2.903 | -0.058 | -4.466 |
| C3 | 3.345 | 1.514 | -2.230 |
| C4 | 4.317 | 0.045 | -0.002 |
| C5 | 2.904 | -0.587 | 1.993 |
| N6 | 0.296 | -0.089 | 2.219 |
| C7 | -0.537 | -0.174 | 4.834 |
| C8 | -1.292 | -1.642 | 0.562 |
| C9 | -3.902 | -0.519 | 0.116 |
| C10 | -3.812 | 2.068 | -1.133 |
| H11 | 2.213 | -2.547 | -7.883 |
| H12 | 4.699 | 2.987 | -2.727 |
| H13 | 1.586 | 2.447 | -1.698 |
| H14 | 6.282 | -0.518 | -0.016 |
| H15 | 3.791 | -1.544 | 3.583 |
| H16 | -0.475 | -2.101 | 5.612 |
| H17 | 0.665 | 1.040 | 5.978 |
| H18 | -2.464 | 0.523 | 4.985 |
| H19 | -1.484 | -3.555 | 1.356 |
| H20 | -0.325 | -1.832 | -1.243 |
| H21 | -4.942 | -1.841 | -1.079 |
| H22 | -4.948 | -0.413 | 1.890 |
| H23 | -5.709 | 2.802 | -1.456 |
| H24 | -2.856 | 1.961 | -2.957 |
| H25 | -2.791 | 3.414 | 0.042 |

0.0111 hartree higher:
| atom | x (bohr) | y (bohr) | z (bohr) |
| --- | --- | --- | --- |
| C1 | 2.614 | -1.457 | -6.220 |
| C2 | 2.885 | -0.038 | -4.438 |
| C3 | 3.348 | 1.533 | -2.239 |
| C4 | 4.310 | 0.031 | 0.047 |
| C5 | 2.882 | -0.612 | 1.971 |
| N6 | 0.319 | -0.084 | 2.197 |
| C7 | -0.559 | -0.194 | 4.837 |
| C8 | -1.342 | -1.601 | 0.532 |
| C9 | -3.845 | -0.537 | 0.054 |
| C10 | -3.822 | 2.056 | -1.061 |
| H11 | 2.191 | -2.511 | -7.892 |
| H12 | 4.680 | 3.061 | -2.724 |
| H13 | 1.546 | 2.423 | -1.704 |
| H14 | 6.246 | -0.523 | 0.034 |
| H15 | 3.790 | -1.517 | 3.590 |
| H16 | -0.510 | -2.083 | 5.651 |
| H17 | 0.741 | 1.037 | 5.982 |
| H18 | -2.480 | 0.468 | 5.030 |
| H19 | -1.481 | -3.562 | 1.398 |
| H20 | -0.316 | -1.776 | -1.278 |
| H21 | -4.980 | -1.796 | -1.125 |
| H22 | -4.964 | -0.351 | 1.850 |
| H23 | -5.729 | 2.804 | -1.449 |
| H24 | -2.821 | 1.979 | -2.914 |
| H25 | -2.844 | 3.410 | 0.047 |